## Computed bonds broken and formed (isolated molecules, 298.15 K, bond dissociation enthalpies in kcal/mol, from a machine-learned potential, ±0.5 kcal/mol)

Nc1cnccc1Cl + hydrogen fluoride (F) → NF + Clc1ccncc1: ΔH 58.8 kcal/mol
  broken: N-C in Nc1cnccc1Cl 107.2, F-H in hydrogen fluoride (F) 136.3
  formed: N-F in NF 69.7, C-H in Clc1ccncc1 115.0

C=CC(OC=N)[N+](=O)[O-] + hydrogen chloride (Cl) → C=CC(Cl)[N+](=O)[O-] + N=CO: ΔH 3.0 kcal/mol
  broken: C-O in C=CC(OC=N)[N+](=O)[O-] 65.6, Cl-H in hydrogen chloride (Cl) 103.0
  formed: C-Cl in C=CC(Cl)[N+](=O)[O-] 63.2, O-H in N=CO 102.4

Oc1cccc(F)n1 + hydrogen sulfide (S) → Fc1cccc(S)n1 + water (O): ΔH 2.3 kcal/mol
  broken: C-O in Oc1cccc(F)n1 115.9, S-H in hydrogen sulfide (S) 90.9
  formed: C-S in Fc1cccc(S)n1 85.9, O-H in water (O) 118.6

C#CC=CC#CC + chloromethane (CCl) → C#CC=C(C)C#CC + hydrogen chloride (Cl): ΔH -11.3 kcal/mol
  broken: C-H in C#CC=CC#CC 102.7, C-Cl in chloromethane (CCl) 83.6
  formed: C-C in C#CC=C(C)C#CC 94.6, H-Cl in hydrogen chloride (Cl) 103.0

NC(=O)COCBr + hydrogen peroxide (OO) → NC(=O)C(O)OCBr + water (O): ΔH -72.2 kcal/mol
  broken: C-H in NC(=O)COCBr 91.6, O-O in hydrogen peroxide (OO) 50.1
  formed: C-O in NC(=O)C(O)OCBr 95.3, H-O in water (O) 118.6

O=NOCC(F)(F)F + hydrogen ([H][H]) → fluoroform (FC(F)F) + methyl nitrite (CON=O): ΔH -5.1 kcal/mol
  broken: C-C in O=NOCC(F)(F)F 94.7, H-H in hydrogen ([H][H]) 104.1
  formed: C-H in fluoroform (FC(F)F) 106.6, C-H in methyl nitrite (CON=O) 97.3